Calculated bond dissociation enthalpy by substituent (gas phase, 298.15 K, from a machine-learned potential, ±0.5 kcal/mol)

{"substituent": "methyl", "molecule": "CN1CCN(F)CC1", "product": "CN1C[CH]N(F)CC1 + [H]", "bond_dissociation_enthalpy_kcal_per_mol": 96.6}
{"substituent": "acetyl", "molecule": "CC(=O)N1CCN(F)CC1", "product": "CC(=O)N1C[CH]N(F)CC1 + [H]", "bond_dissociation_enthalpy_kcal_per_mol": 97.0}
{"substituent": "bromo", "molecule": "FN1CCN(Br)CC1", "product": "FN1[CH]CN(Br)CC1 + [H]", "bond_dissociation_enthalpy_kcal_per_mol": 97.3}
{"substituent": "tert-butyl", "molecule": "CC(C)(C)N1CCN(F)CC1", "product": "CC(C)(C)N1C[CH]N(F)CC1 + [H]", "bond_dissociation_enthalpy_kcal_per_mol": 97.3}
{"substituent": "ethyl", "molecule": "CCN1CCN(F)CC1", "product": "CCN1C[CH]N(F)CC1 + [H]", "bond_dissociation_enthalpy_kcal_per_mol": 97.3}
{"substituent": "formyl", "molecule": "O=CN1CCN(F)CC1", "product": "O=CN1C[CH]N(F)CC1 + [H]", "bond_dissociation_enthalpy_kcal_per_mol": 97.4}
{"substituent": "carboxy", "molecule": "O=C(O)N1CCN(F)CC1", "product": "O=C(O)N1C[CH]N(F)CC1 + [H]", "bond_dissociation_enthalpy_kcal_per_mol": 97.4}
{"substituent": "mercapto", "molecule": "FN1CCN(S)CC1", "product": "FN1[CH]CN(S)CC1 + [H]", "bond_dissociation_enthalpy_kcal_per_mol": 97.4}
{"substituent": "hydroxy", "molecule": "ON1CCN(F)CC1", "product": "ON1C[CH]N(F)CC1 + [H]", "bond_dissociation_enthalpy_kcal_per_mol": 97.5}
{"substituent": "fluoro", "molecule": "FN1CCN(F)CC1", "product": "FN1[CH]CN(F)CC1 + [H]", "bond_dissociation_enthalpy_kcal_per_mol": 97.5}
{"substituent": "cyano", "molecule": "N#CN1CCN(F)CC1", "product": "N#CN1C[CH]N(F)CC1 + [H]", "bond_dissociation_enthalpy_kcal_per_mol": 97.6}
{"substituent": "trifluoromethyl", "molecule": "FN1CCN(C(F)(F)F)CC1", "product": "FN1[CH]CN(C(F)(F)F)CC1 + [H]", "bond_dissociation_enthalpy_kcal_per_mol": 97.7}

{"substituent": "4-aminophenyl", "molecule": "COc1ccc(C=C=Cc2ccc(N)cc2)cc1", "product": "COc1ccc(C=C=[C]c2ccc(N)cc2)cc1 + [H]", "bond_dissociation_enthalpy_kcal_per_mol": 80.0}
{"substituent": "cyclobutyl", "molecule": "COc1ccc(C=C=CC2CCC2)cc1", "product": "COc1ccc(C=C=[C]C2CCC2)cc1 + [H]", "bond_dissociation_enthalpy_kcal_per_mol": 81.4}
{"substituent": "2-oxopropyl", "molecule": "COc1ccc(C=C=CCC(C)=O)cc1", "product": "COc1ccc(C=C=[C]CC(C)=O)cc1 + [H]", "bond_dissociation_enthalpy_kcal_per_mol": 81.7}
{"substituent": "mercapto", "molecule": "COc1ccc(C=C=CS)cc1", "product": "COc1ccc(C=C=[C]S)cc1 + [H]", "bond_dissociation_enthalpy_kcal_per_mol": 82.5}
{"substituent": "benzyl", "molecule": "COc1ccc(C=C=CCc2ccccc2)cc1", "product": "COc1ccc(C=C=[C]Cc2ccccc2)cc1 + [H]", "bond_dissociation_enthalpy_kcal_per_mol": 82.5}
{"substituent": "H", "molecule": "C=C=Cc1ccc(OC)cc1", "product": "[CH]=C=Cc1ccc(OC)cc1 + [H]", "bond_dissociation_enthalpy_kcal_per_mol": 83.6}
{"substituent": "amino", "molecule": "COc1ccc(C=C=CN)cc1", "product": "COc1ccc(C=C=[C]N)cc1 + [H]", "bond_dissociation_enthalpy_kcal_per_mol": 84.0}
{"substituent": "bromo", "molecule": "COc1ccc(C=C=CBr)cc1", "product": "COc1ccc(C=C=[C]Br)cc1 + [H]", "bond_dissociation_enthalpy_kcal_per_mol": 88.8}